Bond lengths and angles of O=C(c1snc2ccccc12)[C@@H]1C[C@H]2CCC[C@]21F (computed, isolated molecules, atoms numbered as in the SMILES, hydrogens last):

bond: length (Å)
- O1=C2: 1.215
- C2-C3: 1.473
- C3:S4: 1.697
- S4:N5: 1.618
- N5:C6: 1.345
- C6:C7: 1.421
- C7:C8: 1.365
- C8:C9: 1.427
- C9:C10: 1.367
- C10:C11: 1.422
- C2-C12: 1.513
- C12-C13: 1.542
- C13-C14: 1.550
- C14-C15: 1.524
- C15-C16: 1.535
- C16-C17: 1.531
- C17-C18: 1.519
- C18-F19: 1.383
- C11:C3: 1.399
- C18-C12: 1.555
- C11:C6: 1.430
- C18-C14: 1.548
- C7-H20: 1.080
- C8-H21: 1.081
- C9-H22: 1.081
- C10-H23: 1.078
- C12-H24: 1.092
- C13-H25: 1.088
- C13-H26: 1.086
- C14-H27: 1.087
- C15-H28: 1.090
- C15-H29: 1.092
- C16-H30: 1.088
- C16-H31: 1.092
- C17-H32: 1.091
- C17-H33: 1.089

angle: value (degrees)
- O1-C2-C3: 121.0
- O1-C2-C12: 122.3
- C3-C2-C12: 116.7
- C2-C3-S4: 123.6
- C2-C3-C11: 128.7
- S4-C3-C11: 107.7
- C3-S4-N5: 97.7
- S4-N5-C6: 108.7
- N5-C6-C7: 123.5
- N5-C6-C11: 116.1
- C7-C6-C11: 120.4
- C6-C7-C8: 118.2
- C7-C8-C9: 121.5
- C8-C9-C10: 121.7